A molecule relaxed and distorted, calculated positions (Å). Atoms in the order of the SMILES, hydrogens last

**C[S@@](=O)[C@@H]1CC[C@@H]1CC(=O)O**

Relaxed:
atom x y z
C1 2.097 2.145 0.109
S2 0.889 1.108 -0.721
O3 1.660 0.124 -1.528
C4 0.314 0.254 0.760
C5 1.308 -0.816 1.270
C6 0.456 -1.901 0.576
C7 -0.697 -0.882 0.445
C8 -1.487 -0.848 -0.845
C9 -2.461 0.294 -0.880
O10 -2.625 1.100 -0.001
O11 -3.156 0.329 -2.034
H12 1.583 2.841 0.770
H13 2.791 1.515 0.661
H14 2.624 2.688 -0.671
H15 -0.032 1.028 1.444
H16 1.289 -0.884 2.356
H17 2.335 -0.724 0.924
H18 0.246 -2.808 1.137
H19 0.875 -2.150 -0.397
H20 -1.383 -0.960 1.288
H21 -0.831 -0.769 -1.716
H22 -2.051 -1.775 -0.973
H23 -3.744 1.092 -1.973

154.1 kcal/mol higher:
atom x y z
C1 2.151 2.155 0.201
S2 0.729 1.053 -0.730
O3 1.594 0.027 -1.587
C4 0.360 0.213 0.750
C5 1.271 -0.746 1.224
C6 0.527 -2.082 0.530
C7 -0.817 -0.926 0.568
C8 -1.479 -0.786 -0.720
C9 -2.507 0.375 -0.997
O10 -2.527 1.150 0.061
O11 -3.240 0.196 -1.835
H12 1.699 2.992 0.868
H13 2.896 1.433 0.663
H14 2.585 2.695 -0.772
H15 -0.166 0.957 1.321
H16 1.315 -0.876 2.467
H17 2.377 -0.665 0.978
H18 0.344 -2.756 1.275
H19 0.834 -2.134 -0.306
H20 -1.471 -0.940 1.454
H21 -0.998 -0.809 -1.608
H22 -2.048 -1.852 -0.904
H23 -3.954 0.885 -1.811